Calculated geometry and vibrations of OCCCC[C@@H](Cl)c1ccco1, C9H13ClO2 (gas phase, Å, at the energy minimum):

Frequencies (harmonic, cm-1): 39, 56, 67, 94, 116, 146, 215, 237, 267, 308, 354, 366, 426, 485, 559, 606, 644, 697, 748, 752, 771, 832, 853, 881, 886, 898, 939, 976, 994, 1031, 1060, 1090, 1103, 1110, 1120, 1178, 1183, 1203, 1232, 1246, 1279, 1292, 1325, 1334, 1366, 1388, 1403, 1410, 1423, 1429, 1485, 1501, 1513, 1524, 1546, 1643, 3022, 3030, 3040, 3063, 3075, 3085, 3102, 3104, 3119, 3260, 3270, 3292, 3809
Zero-point energy: 5.697 eV
Entropy at 298.15 K (vibrations below 60 cm^-1 counted as 60): 463.3 J/(mol K)
Rotational constants (GHz): 0.942, 0.628, 0.444

25
OCCCC[C@@H](Cl)c1ccco1
C -1.313 -0.828 0.077
C -1.183 0.486 0.843
H 2.615 1.573 -3.204
O 1.252 -2.032 0.832
C 2.419 0.972 -1.128
H -0.019 2.277 -2.875
O 1.397 0.993 -0.226
Cl -0.898 3.186 0.889
C 2.015 1.475 -2.317
C 0.317 1.531 -0.867
H -0.542 -0.885 -0.694
H -1.320 -2.951 0.346
C -1.197 -2.062 0.966
H -1.759 1.795 -0.786
H 3.348 0.569 -0.771
H -1.999 -2.073 1.710
H -2.083 0.683 1.425
H 0.190 -1.409 2.496
C 0.136 -2.155 1.699
C -0.935 1.661 -0.088
H -0.353 0.448 1.549
H -2.269 -0.847 -0.450
H 0.226 -3.133 2.168
H 1.314 -1.114 0.553
C 0.641 1.840 -2.147